**Conformers of CC#C[C@H]1C(=O)NC(=O)[C@@H]1C(F)F, computed (gas phase, atoms numbered as in the SMILES, hydrogens last, ±0.1 kcal/mol)**

conformer	shape	energy above the lowest (kcal/mol)
1	C8-C10-C11-F12 179°	0.00
2	C8-C10-C11-F12 -55°	2.71